Bond dissociation enthalpy by substituent (computed, gas phase, 298.15 K, ±2 kJ/mol)

| substituent | molecule | product | bond dissociation enthalpy (kJ/mol) |
| --- | --- | --- | --- |
| carbamoyl | CCc1cccc(C(N)=O)c1 | CCc1cc[c]c(C(N)=O)c1 + [H] | 465 |
| aminomethyl | CCc1cccc(CN)c1 | CCc1cc[c]c(CN)c1 + [H] | 472 |
| phenyl | CCc1cccc(-c2ccccc2)c1 | CCc1cc[c]c(-c2ccccc2)c1 + [H] | 472 |
| hydroxymethyl | CCc1cccc(CO)c1 | CCc1cc[c]c(CO)c1 + [H] | 473 |
| hydroxy | CCc1cccc(O)c1 | CCc1cc[c]c(O)c1 + [H] | 475 |
| methoxycarbonyl | CCc1cccc(C(=O)OC)c1 | CCc1cc[c]c(C(=O)OC)c1 + [H] | 477 |
| ethynyl | C#Cc1cccc(CC)c1 | C#Cc1[c]ccc(CC)c1 + [H] | 478 |
| bromo | CCc1cccc(Br)c1 | CCc1cc[c]c(Br)c1 + [H] | 478 |
| methylsulfonyl | CCc1cccc(S(C)(=O)=O)c1 | CCc1cc[c]c(S(C)(=O)=O)c1 + [H] | 480 |
| chloro | CCc1cccc(Cl)c1 | CCc1cc[c]c(Cl)c1 + [H] | 480 |
| cyano | CCc1cccc(C#N)c1 | CCc1cc[c]c(C#N)c1 + [H] | 480 |
| nitro | CCc1cccc([N+](=O)[O-])c1 | CCc1cc[c]c([N+](=O)[O-])c1 + [H] | 484 |

| substituent | molecule | product | bond dissociation enthalpy (kJ/mol) |
| --- | --- | --- | --- |
| tert-butyl | CC(C)(C)c1cncc(-c2ccccc2)c1 | CC(C)(C)c1[c]c(-c2ccccc2)cnc1 + [H] | 463 |
| carbamoyl | NC(=O)c1cncc(-c2ccccc2)c1 | NC(=O)c1[c]c(-c2ccccc2)cnc1 + [H] | 465 |
| acetyl | CC(=O)c1cncc(-c2ccccc2)c1 | CC(=O)c1[c]c(-c2ccccc2)cnc1 + [H] | 468 |
| aminomethyl | NCc1cncc(-c2ccccc2)c1 | NCc1[c]c(-c2ccccc2)cnc1 + [H] | 469 |
| methoxy | COc1cncc(-c2ccccc2)c1 | COc1[c]c(-c2ccccc2)cnc1 + [H] | 469 |
| formyl | O=Cc1cncc(-c2ccccc2)c1 | O=Cc1[c]c(-c2ccccc2)cnc1 + [H] | 471 |
| amino | Nc1cncc(-c2ccccc2)c1 | Nc1[c]c(-c2ccccc2)cnc1 + [H] | 471 |
| hydroxymethyl | OCc1cncc(-c2ccccc2)c1 | OCc1[c]c(-c2ccccc2)cnc1 + [H] | 471 |
| hydroxy | Oc1cncc(-c2ccccc2)c1 | Oc1[c]c(-c2ccccc2)cnc1 + [H] | 474 |
| ethynyl | C#Cc1cncc(-c2ccccc2)c1 | C#Cc1[c]c(-c2ccccc2)cnc1 + [H] | 474 |
| bromo | Brc1cncc(-c2ccccc2)c1 | Brc1[c]c(-c2ccccc2)cnc1 + [H] | 475 |
| chloro | Clc1cncc(-c2ccccc2)c1 | Clc1[c]c(-c2ccccc2)cnc1 + [H] | 477 |

| substituent | molecule | product | bond dissociation enthalpy (kJ/mol) |
| --- | --- | --- | --- |
| dihydroxyboryl | CP(C)C(O)(C#N)CB(O)O | CP(C)C([O])(C#N)CB(O)O + [H] | 401 |
| silyl | CP(C)C(O)(C#N)C[SiH3] | CP(C)C([O])(C#N)C[SiH3] + [H] | 404 |
| 4-(trifluoromethyl)phenyl | CP(C)C(O)(C#N)Cc1ccc(C(F)(F)F)cc1 | CP(C)C([O])(C#N)Cc1ccc(C(F)(F)F)cc1 + [H] | 406 |
| 4-chlorophenyl | CP(C)C(O)(C#N)Cc1ccc(Cl)cc1 | CP(C)C([O])(C#N)Cc1ccc(Cl)cc1 + [H] | 407 |
| 4-pyridyl | CP(C)C(O)(C#N)Cc1ccncc1 | CP(C)C([O])(C#N)Cc1ccncc1 + [H] | 407 |
| H | CP(C)C(C)(O)C#N | CP(C)C(C)([O])C#N + [H] | 407 |
| cyanomethyl | CP(C)C(O)(C#N)CCC#N | CP(C)C([O])(C#N)CCC#N + [H] | 409 |
| carbamoyl | CP(C)C(O)(C#N)CC(N)=O | CP(C)C([O])(C#N)CC(N)=O + [H] | 415 |